# Reaction thermochemistry, calculated (gas phase, 298.15 K, from a machine-learned potential, ±4 kJ/mol)

reaction	type	heat of reaction (kJ/mol)
CP(CCl)n1ncnc1N + Cl (hydrogen chloride) -> CP(C)n1ncnc1N + ClCl (chlorine)	reverse of the chlorination of a saturated carbon	105
CP(C)n1nc(Cl)nc1N + Cl (hydrogen chloride) -> CP(C)n1ncnc1N + ClCl (chlorine)	reverse of the chlorination of the aromatic ring	117
CP(C)n1nc([N+](=O)[O-])nc1N + O (water) -> CP(C)n1ncnc1N + O[N+](=O)[O-] (nitric acid)	reverse of the nitration of the aromatic ring with nitric acid	100
CP(CCl)n1ncnn1 + Cl (hydrogen chloride) -> CP(C)n1ncnn1 + ClCl (chlorine)	reverse of the chlorination of a saturated carbon	102
CP(C)n1nnc(Cl)n1 + Cl (hydrogen chloride) -> CP(C)n1ncnn1 + ClCl (chlorine)	reverse of the chlorination of the aromatic ring	107
CP(C)n1nnc([N+](=O)[O-])n1 + O (water) -> CP(C)n1ncnn1 + O[N+](=O)[O-] (nitric acid)	reverse of the nitration of the aromatic ring with nitric acid	80
CP(c1nnc[nH]1)C(Cl)B(O)O + Cl (hydrogen chloride) -> CP(CB(O)O)c1nnc[nH]1 + ClCl (chlorine)	reverse of the chlorination of a saturated carbon	108
CP(CB(O)O)c1nnc([N+](=O)[O-])[nH]1 + O (water) -> CP(CB(O)O)c1nnc[nH]1 + O[N+](=O)[O-] (nitric acid)	reverse of the nitration of the aromatic ring with nitric acid	76
CP(CB(O)O)c1nnc(Cl)[nH]1 + Cl (hydrogen chloride) -> CP(CB(O)O)c1nnc[nH]1 + ClCl (chlorine)	reverse of the chlorination of the aromatic ring	107
OB(O)CP(CCl)c1nnc[nH]1 + Cl (hydrogen chloride) -> CP(CB(O)O)c1nnc[nH]1 + ClCl (chlorine)	reverse of the chlorination of a saturated carbon	88
ClCP(CBr)c1ncsn1 + Cl (hydrogen chloride) -> CP(CBr)c1ncsn1 + ClCl (chlorine)	reverse of the chlorination of a saturated carbon	105
CP(CCl)c1ncsn1 + Br (hydrogen bromide) -> CP(CBr)c1ncsn1 + Cl (hydrogen chloride)	reverse of the exchange of bromine for chlorine	-12
CP(CBr)c1nsc(Cl)n1 + Cl (hydrogen chloride) -> CP(CBr)c1ncsn1 + ClCl (chlorine)	reverse of the chlorination of the aromatic ring	111
CP(CN)c1ncsn1 + Br (hydrogen bromide) -> CP(CBr)c1ncsn1 + N (ammonia)	reverse of the exchange of bromine for amino	-25
CP(c1ncsn1)C(Cl)Br + Cl (hydrogen chloride) -> CP(CBr)c1ncsn1 + ClCl (chlorine)	reverse of the chlorination of a saturated carbon	103
CP(CBr)c1nsc([N+](=O)[O-])n1 + O (water) -> CP(CBr)c1ncsn1 + O[N+](=O)[O-] (nitric acid)	reverse of the nitration of the aromatic ring with nitric acid	86
CP(CC#N)C(Br)(C=O)C(F)(C(N)=O)c1nnno1 -> CP(CC#N)C(Br)(C=O)C(F)(C#N)c1nnno1 + O (water)	reverse of the addition of water to the C≡N bond	115
CP(CC#N)C(N)(C=O)C(F)(C#N)c1nnno1 + Br (hydrogen bromide) -> CP(CC#N)C(Br)(C=O)C(F)(C#N)c1nnno1 + N (ammonia)	reverse of the exchange of bromine for amino	14
C=O (formaldehyde) + CP(CC#N)C(C)(Br)C(F)(C#N)c1nnno1 -> CP(CC#N)C(Br)(C=O)C(F)(C#N)c1nnno1 + C (methane)	reverse of the exchange of groups with methane	-21
N#CCP(CCl)C(Br)(C=O)C(F)(C#N)c1nnno1 + Cl (hydrogen chloride) -> CP(CC#N)C(Br)(C=O)C(F)(C#N)c1nnno1 + ClCl (chlorine)	reverse of the chlorination of a saturated carbon	99
CP(C(Cl)C#N)C(Br)(C=O)C(F)(C#N)c1nnno1 + Cl (hydrogen chloride) -> CP(CC#N)C(Br)(C=O)C(F)(C#N)c1nnno1 + ClCl (chlorine)	reverse of the chlorination of a saturated carbon	85
CP(CC#N)C(Br)(C(O)C#N)C(F)(C#N)c1nnno1 -> CP(CC#N)C(Br)(C=O)C(F)(C#N)c1nnno1 + C#N (hydrogen cyanide)	reverse of the addition of hydrogen cyanide to the carbonyl group	38
CP(CC#N)C(Br)(C=O)C(F)C#N + Cc1nnno1 -> CP(CC#N)C(Br)(C=O)C(F)(C#N)c1nnno1 + C (methane)	reverse of the exchange of groups with methane	39
COC(O)C(Br)(P(C)CC#N)C(F)(C#N)c1nnno1 -> CP(CC#N)C(Br)(C=O)C(F)(C#N)c1nnno1 + CO (methanol)	reverse of the addition of methanol to the carbonyl group	47
CP(CC(=O)Nc1cc([N+](=O)[O-])ccc1[N+](=O)[O-])c1cnsc1 + O (water) -> CP(CC(=O)Nc1ccccc1[N+](=O)[O-])c1cnsc1 + O[N+](=O)[O-] (nitric acid)	reverse of the nitration of the aromatic ring with nitric acid	115
CP(CC(=O)Nc1ccccc1N)c1cnsc1 + 2 O (water) -> CP(CC(=O)Nc1ccccc1[N+](=O)[O-])c1cnsc1 + 3 [H][H] (hydrogen)	reverse of the reduction of the nitro group with hydrogen	458
O=C(CP(CCl)c1cnsc1)Nc1ccccc1[N+](=O)[O-] + Cl (hydrogen chloride) -> CP(CC(=O)Nc1ccccc1[N+](=O)[O-])c1cnsc1 + ClCl (chlorine)	reverse of the chlorination of a saturated carbon	88
CP(CC(=O)O)c1cnsc1 + Nc1ccccc1[N+](=O)[O-] -> CP(CC(=O)Nc1ccccc1[N+](=O)[O-])c1cnsc1 + O (water)	reverse of the hydrolysis of the C(=O)-N bond	-20
CP(CC(=O)Nc1ccccc1[N+](=O)[O-])c1cnsc1[N+](=O)[O-] + O (water) -> CP(CC(=O)Nc1ccccc1[N+](=O)[O-])c1cnsc1 + O[N+](=O)[O-] (nitric acid)	reverse of the nitration of the aromatic ring with nitric acid	81
CCP(C)c1cnsc1 + O=CNc1ccccc1[N+](=O)[O-] -> CP(CC(=O)Nc1ccccc1[N+](=O)[O-])c1cnsc1 + C (methane)	reverse of the exchange of groups with methane	-56
CP(c1cnsc1)C(Cl)C(=O)Nc1ccccc1[N+](=O)[O-] + Cl (hydrogen chloride) -> CP(CC(=O)Nc1ccccc1[N+](=O)[O-])c1cnsc1 + ClCl (chlorine)	reverse of the chlorination of a saturated carbon	110
CC(=O)Nc1ccccc1[N+](=O)[O-] + CP(C)c1cnsc1 -> CP(CC(=O)Nc1ccccc1[N+](=O)[O-])c1cnsc1 + C (methane)	reverse of the exchange of groups with methane	-26